# Computed tautomers (isolated molecules, 298.15 K, ±1.7 kJ/mol)

tautomer A: tautomer B | ΔH (A to B) (kJ/mol) | ΔG (A to B) (kJ/mol)
C=C(O)OCN=C[SiH3]: CC(=O)OCN=C[SiH3] | -109.9 | -114.7
C=C(O)OCN=Cc1ccncc1: CC(=O)OCN=Cc1ccncc1 | -102.8 | -107.5
C=C(O)OCN=CC: CC=NCOC(C)=O | -102.5 | -106.5
CCC=NCC(=N)O: CCC=NCC(N)=O | -53.8 | -54.8
CCC=NC=C(N)O: CCC=NCC(N)=O | -67.4 | -69.9
C=C(O)CCN=CCC: CCC=NCCC(C)=O | -50.9 | -53.0
CCC=NCC=C(C)O: CCC=NCCC(C)=O | -31.0 | -33.9
CCCNC=CC(=O)O: CCCN=CCC(=O)O | 21.5 | 21.8
CCCN=CC=C(O)O: CCCN=CCC(=O)O | -33.8 | -36.0